**Computed enthalpies of isomers (isolated molecules, 298.15 K)**

C7H13NO3 (±0.5 kcal/mol):

| isomer | enthalpy above the lowest of these (kcal/mol) |
| --- | --- |
| CC(C)[C@H](CC(N)=O)C(=O)O | 0.0 |
| CC(=O)CC[C@H](CN)C(=O)O | 16.5 |
| CN(C)C[C@H](C=O)CC(=O)O | 36.6 |
| CC(=O)OC[C@H](C=O)N(C)C | 46.6 |
| CN(C)[C@H](C[C@H]1CO1)C(=O)O | 59.6 |
| CC(C)(C)C[C@H](C=O)[N+](=O)[O-] | 96.4 |

C4H6FNO (±0.3 kcal/mol):

| isomer | enthalpy above the lowest of these (kcal/mol) |
| --- | --- |
| C[C@H]1C(=O)N[C@@H]1F | 0.0 |
| C[C@H]1NC(=O)[C@H]1F | 8.2 |
| O=C1NC[C@H]1CF | 8.3 |
| N#CCCOCF | 12.2 |
| FCC1=NCCO1 | 13.4 |

C7H14S (±0.4 kcal/mol):

| isomer | enthalpy above the lowest of these (kcal/mol) |
| --- | --- |
| CCCC(=S)C(C)C | 0.0 |
| CS/C=C(\C)C(C)C | 2.2 |

C3H4N2O5 (±0.5 kcal/mol):

| isomer | enthalpy above the lowest of these (kcal/mol) |
| --- | --- |
| O=C(O)NC(=O)NC(=O)O | 0.0 |
| O=C(C[N+](=O)[O-])O/N=C\O | 154.9 |
| O=C(C[N+](=O)[O-])C[N+](=O)[O-] | 192.3 |
| O=[N+]([O-])/C=C/[C@H](O)[N+](=O)[O-] | 199.1 |

C7H11N (±0.4 kcal/mol):

| isomer | enthalpy above the lowest of these (kcal/mol) |
| --- | --- |
| CC/C=C/CCC#N | 0.0 |
| C=C/N=C/C=C/CC | 17.0 |
| N=C/C=C/C1CCC1 | 22.5 |

C11H19N (±0.2 kcal/mol):

| isomer | enthalpy above the lowest of these (kcal/mol) |
| --- | --- |
| CC[C@]12CC[C@@H]3CCCC[C@@]31N2 | 0.0 |
| CC[C@]12CC[C@H]3CCCC[C@@]31N2 | 0.3 |

C14H13NO (±0.3 kcal/mol):

| isomer | enthalpy above the lowest of these (kcal/mol) |
| --- | --- |
| C=C(C)/C=C/C(=O)Cc1ccc(C#N)cc1 | 0.0 |
| C=C(C)/C=C\C(=O)Cc1ccc(C#N)cc1 | 5.8 |

C6H13NO (±0.18 kcal/mol):

| isomer | enthalpy above the lowest of these (kcal/mol) |
| --- | --- |
| C[C@H]1CCC[C@@H](N)O1 | 0.0 |
| C[C@H]1CCC[C@H](N)O1 | 2.4 |